**Calculated reaction thermochemistry (isolated molecules, 298.15 K, from a machine-learned potential, ±0.03 eV)**

reaction: type; reaction enthalpy (eV)
CC=COP(=O)(O)O + hydrogen chloride, Cl = CCC(Cl)OP(=O)(O)O: addition of hydrogen chloride to the C=C bond; -0.734
CC=COP(=O)(O)O + methane, C = C=COP(=O)(O)O + ethane, CC: exchange of groups with methane; 0.199
CC=COP(=O)(O)O + hydrogen bromide, Br = CC(Br)COP(=O)(O)O: addition of hydrogen bromide to the C=C bond; -0.763
CC=COP(=O)(O)O + chlorine, ClCl = O=P(O)(O)OC=CCCl + hydrogen chloride, Cl: chlorination of a saturated carbon; -1.217
CC=COP(=O)(O)O + water, O = CCC(O)OP(=O)(O)O: addition of water to the C=C bond; -0.862
CC=COP(=O)(O)O + hydrogen chloride, Cl = CC(Cl)COP(=O)(O)O: addition of hydrogen chloride to the C=C bond; -0.685
CC=COP(=O)(O)O + water, O = CC(O)COP(=O)(O)O: addition of water to the C=C bond; -0.665
CC=COP(=O)(O)O + 1,3-butadiene, C=CC=C = CC1CC=CCC1OP(=O)(O)O: Diels-Alder reaction with 1,3-butadiene; -1.860
CCC=COP(=O)(O)O + chlorine, ClCl = CC(Cl)C=COP(=O)(O)O + hydrogen chloride, Cl: chlorination of a saturated carbon; -1.360
CCC=COP(=O)(O)O + hydrogen bromide, Br = CCCC(Br)OP(=O)(O)O: addition of hydrogen bromide to the C=C bond; -0.786
CCC=COP(=O)(O)O + hydrogen bromide, Br = CCC(Br)COP(=O)(O)O: addition of hydrogen bromide to the C=C bond; -0.747
CCC=COP(=O)(O)O + water, O = CCC=CO + phosphoric acid, O=P(O)(O)O: hydrolysis of the phosphate; 0.002
CCC=COP(=O)(O)O + hydrogen chloride, Cl = CCC(Cl)COP(=O)(O)O: addition of hydrogen chloride to the C=C bond; -0.678
CCC=COP(=O)(O)O + water, O = CCCC(O)OP(=O)(O)O: addition of water to the C=C bond; -0.826
CCC=COP(=O)(O)O + methane, C = C=COP(=O)(O)O + propane, CCC: exchange of groups with methane; 0.206
CCC=COP(=O)(O)O + chlorine, ClCl = O=P(O)(O)OC=CCCCl + hydrogen chloride, Cl: chlorination of a saturated carbon; -1.240
COCC=COP(=O)(O)O + hydrogen, [H][H] = COCCCOP(=O)(O)O: hydrogenation of the C=C bond; -1.295
COCC=COP(=O)(O)O + chlorine, ClCl = COC(Cl)C=COP(=O)(O)O + hydrogen chloride, Cl: chlorination of a saturated carbon; -1.230
COCC=COP(=O)(O)O + water, O = COCC(O)COP(=O)(O)O: addition of water to the C=C bond; -0.525
COCC=COP(=O)(O)O + bromine, BrBr = COCC(Br)C(Br)OP(=O)(O)O: addition of bromine to the C=C bond; -1.035
COCC=COP(=O)(O)O + methane, C = C=COP(=O)(O)O + CCOC: exchange of groups with methane; 0.310
COCC=COP(=O)(O)O + water, O = COCCC(O)OP(=O)(O)O: addition of water to the C=C bond; -0.823
COCC=COP(=O)(O)O + hydrogen chloride, Cl = COCC(Cl)COP(=O)(O)O: addition of hydrogen chloride to the C=C bond; -0.594
COCC=COP(=O)(O)O + 1,3-butadiene, C=CC=C = COCC1CC=CCC1OP(=O)(O)O: Diels-Alder reaction with 1,3-butadiene; -1.859
CP(C)C=COP(=O)(O)O + water, O = CP(C)CC(O)OP(=O)(O)O: addition of water to the C=C bond; -0.659
CP(C)C=COP(=O)(O)O + 1,3-butadiene, C=CC=C = CP(C)C1CC=CCC1OP(=O)(O)O: Diels-Alder reaction with 1,3-butadiene; -1.812
CP(C)C=COP(=O)(O)O + hydrogen bromide, Br = CP(C)C(Br)COP(=O)(O)O: addition of hydrogen bromide to the C=C bond; -0.673
CP(C)C=COP(=O)(O)O + hydrogen chloride, Cl = CP(C)CC(Cl)OP(=O)(O)O: addition of hydrogen chloride to the C=C bond; -0.534
CP(C)C=COP(=O)(O)O + bromine, BrBr = CP(C)C(Br)C(Br)OP(=O)(O)O: addition of bromine to the C=C bond; -1.075
CP(C)C=COP(=O)(O)O + hydrogen bromide, Br = CP(C)CC(Br)OP(=O)(O)O: addition of hydrogen bromide to the C=C bond; -0.699
CP(C)C=COP(=O)(O)O + water, O = CP(C)C(O)COP(=O)(O)O: addition of water to the C=C bond; -0.456
CP(C)C=COP(=O)(O)O + water, O = CP(C)C=CO + phosphoric acid, O=P(O)(O)O: hydrolysis of the phosphate; -0.051
CS(=O)C=COP(=O)(O)O + hydrogen, [H][H] = CS(=O)CCOP(=O)(O)O: hydrogenation of the C=C bond; -1.381
CS(=O)C=COP(=O)(O)O + water, O = CS(=O)C=CO + phosphoric acid, O=P(O)(O)O: hydrolysis of the phosphate; -0.108
CS(=O)C=COP(=O)(O)O + water, O = CS(=O)CC(O)OP(=O)(O)O: addition of water to the C=C bond; -0.806
CS(=O)C=COP(=O)(O)O + hydrogen chloride, Cl = CS(=O)CC(Cl)OP(=O)(O)O: addition of hydrogen chloride to the C=C bond; -0.731
CS(=O)C=COP(=O)(O)O + hydrogen bromide, Br = CS(=O)C(Br)COP(=O)(O)O: addition of hydrogen bromide to the C=C bond; -0.757
CS(=O)C=COP(=O)(O)O + 1,3-butadiene, C=CC=C = CS(=O)C1CC=CCC1OP(=O)(O)O: Diels-Alder reaction with 1,3-butadiene; -1.995
CS(=O)C=COP(=O)(O)O + water, O = CS(=O)C(O)COP(=O)(O)O: addition of water to the C=C bond; -0.579
CS(=O)C=COP(=O)(O)O + hydrogen bromide, Br = CS(=O)CC(Br)OP(=O)(O)O: addition of hydrogen bromide to the C=C bond; -0.854
C[Si](C)(C)C=COP(=O)(O)O + 1,3-butadiene, C=CC=C = C[Si](C)(C)C1CC=CCC1OP(=O)(O)O: Diels-Alder reaction with 1,3-butadiene; -1.693
C[Si](C)(C)C=COP(=O)(O)O + hydrogen chloride, Cl = C[Si](C)(C)C(Cl)COP(=O)(O)O: addition of hydrogen chloride to the C=C bond; -0.503
C[Si](C)(C)C=COP(=O)(O)O + bromine, BrBr = C[Si](C)(C)C(Br)C(Br)OP(=O)(O)O: addition of bromine to the C=C bond; -1.144
C[Si](C)(C)C=COP(=O)(O)O + hydrogen bromide, Br = C[Si](C)(C)C(Br)COP(=O)(O)O: addition of hydrogen bromide to the C=C bond; -0.631
C[Si](C)(C)C=COP(=O)(O)O + water, O = C[Si](C)(C)C=CO + phosphoric acid, O=P(O)(O)O: hydrolysis of the phosphate; -0.061
C[Si](C)(C)C=COP(=O)(O)O + hydrogen bromide, Br = C[Si](C)(C)CC(Br)OP(=O)(O)O: addition of hydrogen bromide to the C=C bond; -0.722
C[Si](C)(C)C=COP(=O)(O)O + hydrogen chloride, Cl = C[Si](C)(C)CC(Cl)OP(=O)(O)O: addition of hydrogen chloride to the C=C bond; -0.606
C[Si](C)(C)C=COP(=O)(O)O + water, O = C[Si](C)(C)C(O)COP(=O)(O)O: addition of water to the C=C bond; -0.342
N#CC=COP(=O)(O)O + hydrogen bromide, Br = N#CCC(Br)OP(=O)(O)O: addition of hydrogen bromide to the C=C bond; -0.660
N#CC=COP(=O)(O)O + methane, C = hydrogen cyanide, C#N + CC=COP(=O)(O)O: exchange of groups with methane; 0.353
N#CC=COP(=O)(O)O + hydrogen bromide, Br = N#CC(Br)COP(=O)(O)O: addition of hydrogen bromide to the C=C bond; -0.438
N#CC=COP(=O)(O)O + water, O = N#CCC(O)OP(=O)(O)O: addition of water to the C=C bond; -0.805
N#CC=COP(=O)(O)O + water, O = N#CC(O)COP(=O)(O)O: addition of water to the C=C bond; -0.442
N#CC=COP(=O)(O)O + bromine, BrBr = N#CC(Br)C(Br)OP(=O)(O)O: addition of bromine to the C=C bond; -0.791
N#CC=COP(=O)(O)O + methane, C = C=COP(=O)(O)O + acetonitrile, CC#N: exchange of groups with methane; 0.087
N#CC=COP(=O)(O)O + water, O = N#CC=CO + phosphoric acid, O=P(O)(O)O: hydrolysis of the phosphate; -0.228
N#CCC=COP(=O)(O)O + hydrogen bromide, Br = N#CCCC(Br)OP(=O)(O)O: addition of hydrogen bromide to the C=C bond; -0.664
N#CCC=COP(=O)(O)O + chlorine, ClCl = N#CC(Cl)C=COP(=O)(O)O + hydrogen chloride, Cl: chlorination of a saturated carbon; -0.859
N#CCC=COP(=O)(O)O + hydrogen chloride, Cl = N#CCCC(Cl)OP(=O)(O)O: addition of hydrogen chloride to the C=C bond; -0.721
N#CCC=COP(=O)(O)O + water, O = N#CCCC(O)OP(=O)(O)O: addition of water to the C=C bond; -0.844
N#CCC=COP(=O)(O)O + hydrogen, [H][H] = N#CCCCOP(=O)(O)O: hydrogenation of the C=C bond; -1.371
N#CCC=COP(=O)(O)O + methane, C = hydrogen cyanide, C#N + CCC=COP(=O)(O)O: exchange of groups with methane; 0.489
N#CCC=COP(=O)(O)O + water, O = NC(=O)CC=COP(=O)(O)O: addition of water to the C≡N bond; -0.897
N#CCC=COP(=O)(O)O + water, O = N#CCC(O)COP(=O)(O)O: addition of water to the C=C bond; -0.687
NCC=COP(=O)(O)O + bromine, BrBr = NCC(Br)C(Br)OP(=O)(O)O: addition of bromine to the C=C bond; -1.172
NCC=COP(=O)(O)O + 1,3-butadiene, C=CC=C = NCC1CC=CCC1OP(=O)(O)O: Diels-Alder reaction with 1,3-butadiene; -1.785
NCC=COP(=O)(O)O + hydrogen, [H][H] = NCCCOP(=O)(O)O: hydrogenation of the C=C bond; -1.250
NCC=COP(=O)(O)O + hydrogen chloride, Cl = NCCC(Cl)OP(=O)(O)O: addition of hydrogen chloride to the C=C bond; -0.645
NCC=COP(=O)(O)O + water, O = NCC=CO + phosphoric acid, O=P(O)(O)O: hydrolysis of the phosphate; 0.084
NCC=COP(=O)(O)O + water, O = NCCC(O)OP(=O)(O)O: addition of water to the C=C bond; -0.847
NCC=COP(=O)(O)O + hydrogen bromide, Br = NCC(Br)COP(=O)(O)O: addition of hydrogen bromide to the C=C bond; -0.662
NCC=COP(=O)(O)O + hydrogen bromide, Br = NCCC(Br)OP(=O)(O)O: addition of hydrogen bromide to the C=C bond; -0.725
Nc1ccc(C=COP(=O)(O)O)cc1 + chlorine, ClCl = Nc1ccc(C=COP(=O)(O)O)c(Cl)c1 + hydrogen chloride, Cl: chlorination of the aromatic ring; -1.243
Nc1ccc(C=COP(=O)(O)O)cc1 + chlorine, ClCl = Nc1ccc(C=COP(=O)(O)O)cc1Cl + hydrogen chloride, Cl: chlorination of the aromatic ring; -1.324
Nc1ccc(C=COP(=O)(O)O)cc1 + bromine, BrBr = Nc1ccc(C(Br)C(Br)OP(=O)(O)O)cc1: addition of bromine to the C=C bond; -1.116
Nc1ccc(C=COP(=O)(O)O)cc1 + hydrogen bromide, Br = Nc1ccc(C(Br)COP(=O)(O)O)cc1: addition of hydrogen bromide to the C=C bond; -0.747
Nc1ccc(C=COP(=O)(O)O)cc1 + hydrogen bromide, Br = Nc1ccc(CC(Br)OP(=O)(O)O)cc1: addition of hydrogen bromide to the C=C bond; -0.755
Nc1ccc(C=COP(=O)(O)O)cc1 + water, O = Nc1ccc(CC(O)OP(=O)(O)O)cc1: addition of water to the C=C bond; -0.787
Nc1ccc(C=COP(=O)(O)O)cc1 + hydrogen, [H][H] = Nc1ccc(CCOP(=O)(O)O)cc1: hydrogenation of the C=C bond; -1.236
Nc1ccc(C=COP(=O)(O)O)cc1 + water, O = Nc1ccc(C(O)COP(=O)(O)O)cc1: addition of water to the C=C bond; -0.501
O=C(O)C=COP(=O)(O)O + methylamine, CN = CNC(=O)C=COP(=O)(O)O + water, O: condensation of the acid with methylamine; -0.376
O=C(O)C=COP(=O)(O)O = C=COP(=O)(O)O + carbon dioxide, O=C=O: loss of carbon dioxide; -0.138
O=C(O)C=COP(=O)(O)O + water, O = O=C(O)CC(O)OP(=O)(O)O: addition of water to the C=C bond; -0.848
O=C(O)C=COP(=O)(O)O + bromine, BrBr = O=C(O)C(Br)C(Br)OP(=O)(O)O: addition of bromine to the C=C bond; -0.834
O=C(O)C=COP(=O)(O)O + hydrogen chloride, Cl = O=C(O)C(Cl)COP(=O)(O)O: addition of hydrogen chloride to the C=C bond; -0.379
O=C(O)C=COP(=O)(O)O + 1,3-butadiene, C=CC=C = O=C(O)C1CC=CCC1OP(=O)(O)O: Diels-Alder reaction with 1,3-butadiene; -1.806
O=C(O)C=COP(=O)(O)O + hydrogen bromide, Br = O=C(O)CC(Br)OP(=O)(O)O: addition of hydrogen bromide to the C=C bond; -0.648
O=C(O)C=COP(=O)(O)O + hydrogen bromide, Br = O=C(O)C(Br)COP(=O)(O)O: addition of hydrogen bromide to the C=C bond; -0.495
O=C(O)CC=COP(=O)(O)O + hydrogen, [H][H] = O=C(O)CCCOP(=O)(O)O: hydrogenation of the C=C bond; -1.253
O=C(O)CC=COP(=O)(O)O + methane, C = CCC=COP(=O)(O)O + formic acid, O=CO: exchange of groups with methane; 0.580
O=C(O)CC=COP(=O)(O)O + hydrogen chloride, Cl = O=C(O)CC(Cl)COP(=O)(O)O: addition of hydrogen chloride to the C=C bond; -0.512
O=C(O)CC=COP(=O)(O)O + 1,3-butadiene, C=CC=C = O=C(O)CC1CC=CCC1OP(=O)(O)O: Diels-Alder reaction with 1,3-butadiene; -1.834
O=C(O)CC=COP(=O)(O)O + methane, C = acetic acid, CC(=O)O + CC=COP(=O)(O)O: exchange of groups with methane; 0.265
O=C(O)CC=COP(=O)(O)O = CC=COP(=O)(O)O + carbon dioxide, O=C=O: loss of carbon dioxide; -0.130
O=C(O)CC=COP(=O)(O)O + hydrogen chloride, Cl = O=C(O)CCC(Cl)OP(=O)(O)O: addition of hydrogen chloride to the C=C bond; -0.640
O=C(O)CC=COP(=O)(O)O + hydrogen bromide, Br = O=C(O)CC(Br)COP(=O)(O)O: addition of hydrogen bromide to the C=C bond; -0.658